## Effects of one substituent (calculated, isolated molecules, 298.15 K, from a machine-learned potential, ±0.5 kcal/mol)

### Bond dissociation enthalpy

substituent: molecule; product; bond dissociation enthalpy (kcal/mol)
H: CCc1cccc(NC(C)=O)c1; [CH2]C(=O)Nc1cccc(CC)c1 + [H]; 97.9
mercapto: CCc1cccc(NC(=O)CS)c1; CCc1cccc(NC(=O)[CH]S)c1 + [H]; 85.6
trifluoromethyl: CCc1cccc(NC(=O)CC(F)(F)F)c1; CCc1cccc(NC(=O)[CH]C(F)(F)F)c1 + [H]; 99.7
hydroxy: CCc1cccc(NC(=O)CO)c1; CCc1cccc(NC(=O)[CH]O)c1 + [H]; 84.2
amino: CCc1cccc(NC(=O)CN)c1; CCc1cccc(NC(=O)[CH]N)c1 + [H]; 84.1

amino: CC(=O)COC(=O)NCN; CC(=O)COC([NH])=O + [CH2]N; 93.6
nitro: CC(=O)COC(=O)NC[N+](=O)[O-]; CC(=O)COC([NH])=O + [CH2][N+](=O)[O-]; 97.7
ethyl: CCCNC(=O)OCC(C)=O; [CH2]CC + CC(=O)COC([NH])=O; 97.5
fluoro: CC(=O)COC(=O)NCF; CC(=O)COC([NH])=O + [CH2]F; 102.1
vinyl: C=CCNC(=O)OCC(C)=O; [CH2]C=C + CC(=O)COC([NH])=O; 82.4

### Deprotonation enthalpy

substituent: molecule; product; deprotonation enthalpy (kcal/mol)
phenyl: O=C(S)CC(=O)c1ccccc1; O=C(S)[CH-]C(=O)c1ccccc1; 328.8
hydroxy: O=C(O)CC(=O)S; O=C(O)[CH-]C(=O)S; 325.0
oxiranyl: O=C(S)CC(=O)C1CO1; O=C(S)[CH-]C(=O)C1CO1; 327.1
methoxy: COC(=O)CC(=O)S; COC(=O)[CH-]C(=O)S; 334.2
chloromethyl: O=C(S)CC(=O)CCl; O=C(S)[CH-]C(=O)CCl; 328.3